Calculated isomers (gas phase, 298.15 K)

C8H6F3N3O4 (±3 kJ/mol):

isomer: relative enthalpy (kJ/mol)
O=C(NOC(F)(F)F)Nc1ccc([N+](=O)[O-])cc1: 76.9
O=C(COC(F)(F)F)Nc1cnccc1[N+](=O)[O-]: 0.0
C#C[C@H](OC(F)(F)F)N(C)c1oncc1[N+](=O)[O-]: 378.4

C9H9ClO2 (±0.9 kJ/mol):

OOC/C=C/c1ccc(Cl)cc1: 0.0
OOC/C=C\c1ccc(Cl)cc1: 8.3

C6H5F3O2 (±2 kJ/mol):

FC(F)(F)OC1C=COC=C1: 0.0
O=C(O)CC1=C[C@H]1C(F)(F)F: 47.6

C10H19NO (±0.9 kJ/mol):

OC[C@]12CCCC[C@H]1CCNC2: 0.0
OC[C@]12CCCC[C@@H]1CCNC2: 7.1

C4H7NO3 (±1.5 kJ/mol):

NCOC(=O)CC=O: 87.3
CC(=O)O/N=C/CO: 234.8
C/C=N/OC(=O)CO: 228.3
C=NOC(=O)CCO: 244.4
COC(=O)CC(N)=O: 0.0
C=NOC(=O)COC: 306.3

C15H18O2 (±3 kJ/mol):

C=C[C@H](OC(=O)Cc1ccc(C)cc1)C1CC1: 7.4
C=CO[C@H](/C=C\Oc1ccccc1)C1CCC1: 158.3
O=C(/C=C/C1CCC1)OCCc1ccccc1: 0.0
C=C[C@H](C[C@@H](C=C)C(C)=O)Oc1ccccc1: 52.3